Calculated deprotonation enthalpies (gas phase, 298.15 K, ±0.5 kcal/mol)

**CC1CCCC(C(=O)O)C1**

ion formed,atom,deprotonation enthalpy (kcal/mol)
CC1CCCC(C(=O)[O-])C1,O,343.9
CC1CCC[C-](C(=O)O)C1,C,368.2

**CC1CCCC(C(N)=O)C1**

ion formed,atom,deprotonation enthalpy (kcal/mol)
CC1CCCC(C([NH-])=O)C1,N,359.0
CC1CCC[C-](C(N)=O)C1,C,374.8

**CC1CCCC(C=O)C1**

ion formed,atom,deprotonation enthalpy (kcal/mol)
CC1CCC[C-](C=O)C1,C,363.1

**CC1CCCC(CN)C1**

ion formed,atom,deprotonation enthalpy (kcal/mol)
CC1CCCC(C[NH-])C1,N,395.3